Computed bond strengths (gas phase, 298.15 K, from a machine-learned potential, ±2 kJ/mol):

COCOc1cccc(-c2ccccc2)c1:

{"bond": "C-O", "radicals_formed": "[CH2]OC + [O]c1cccc(-c2ccccc2)c1", "bond_dissociation_enthalpy_kj_per_mol": 291}
{"bond": "C-O", "radicals_formed": "[CH3] + [O]COc1cccc(-c2ccccc2)c1", "bond_dissociation_enthalpy_kj_per_mol": 352}
{"bond": "C-O", "radicals_formed": "C[O] + [CH2]Oc1cccc(-c2ccccc2)c1", "bond_dissociation_enthalpy_kj_per_mol": 374}
{"bond": "C-H", "radicals_formed": "CO[CH]Oc1cccc(-c2ccccc2)c1 + [H]", "bond_dissociation_enthalpy_kj_per_mol": 409}
{"bond": "C-H", "radicals_formed": "[CH2]OCOc1cccc(-c2ccccc2)c1 + [H]", "bond_dissociation_enthalpy_kj_per_mol": 409}
{"bond": "C-O", "radicals_formed": "COC[O] + [c]1cccc(-c2ccccc2)c1", "bond_dissociation_enthalpy_kj_per_mol": 421}
{"bond": "C-H", "radicals_formed": "COCOc1cccc(-c2c[c]ccc2)c1 + [H]", "bond_dissociation_enthalpy_kj_per_mol": 471}
{"bond": "C-H", "radicals_formed": "COCOc1c[c]cc(-c2ccccc2)c1 + [H]", "bond_dissociation_enthalpy_kj_per_mol": 471}
{"bond": "C-H", "radicals_formed": "COCOc1cccc(-c2[c]cccc2)c1 + [H]", "bond_dissociation_enthalpy_kj_per_mol": 471}
{"bond": "C-H", "radicals_formed": "COCOc1[c]c(-c2ccccc2)ccc1 + [H]", "bond_dissociation_enthalpy_kj_per_mol": 472}
{"bond": "C-H", "radicals_formed": "COCOc1cccc(-c2cc[c]cc2)c1 + [H]", "bond_dissociation_enthalpy_kj_per_mol": 472}
{"bond": "C-H", "radicals_formed": "COCOc1cc[c]c(-c2ccccc2)c1 + [H]", "bond_dissociation_enthalpy_kj_per_mol": 474}
{"bond": "C-H", "radicals_formed": "COCOc1[c]ccc(-c2ccccc2)c1 + [H]", "bond_dissociation_enthalpy_kj_per_mol": 476}
{"bond": "C-C", "radicals_formed": "COCOc1c[c]ccc1 + [c]1ccccc1", "bond_dissociation_enthalpy_kj_per_mol": 493}

CC(=O)c1nc(C(=O)O)cc(C(C)(C)C)n1:

{"bond": "C-C", "radicals_formed": "C[C](C)c1cc(C(=O)O)nc(C(C)=O)n1 + [CH3]", "bond_dissociation_enthalpy_kj_per_mol": 316}
{"bond": "C-C", "radicals_formed": "[CH3] + CC(C)(C)c1cc(C(=O)O)nc([C]=O)n1", "bond_dissociation_enthalpy_kj_per_mol": 370}
{"bond": "C-C", "radicals_formed": "C[C]=O + CC(C)(C)c1cc(C(=O)O)n[c]n1", "bond_dissociation_enthalpy_kj_per_mol": 386}
{"bond": "C-H", "radicals_formed": "[CH2]C(=O)c1nc(C(=O)O)cc(C(C)(C)C)n1 + [H]", "bond_dissociation_enthalpy_kj_per_mol": 399}
{"bond": "C-C", "radicals_formed": "CC(=O)c1n[c]cc(C(=O)O)n1 + C[C](C)C", "bond_dissociation_enthalpy_kj_per_mol": 415}
{"bond": "C-C", "radicals_formed": "CC(=O)c1n[c]cc(C(C)(C)C)n1 + O=[C]O", "bond_dissociation_enthalpy_kj_per_mol": 423}
{"bond": "C-H", "radicals_formed": "[CH2]C(C)(C)c1cc(C(=O)O)nc(C(C)=O)n1 + [H]", "bond_dissociation_enthalpy_kj_per_mol": 430}
{"bond": "C-O", "radicals_formed": "CC(=O)c1nc([C]=O)cc(C(C)(C)C)n1 + [OH]", "bond_dissociation_enthalpy_kj_per_mol": 475}
{"bond": "O-H", "radicals_formed": "CC(=O)c1nc(C([O])=O)cc(C(C)(C)C)n1 + [H]", "bond_dissociation_enthalpy_kj_per_mol": 476}
{"bond": "C-H", "radicals_formed": "CC(=O)c1nc(C(=O)O)[c]c(C(C)(C)C)n1 + [H]", "bond_dissociation_enthalpy_kj_per_mol": 485}

COC(=O)C(C)(C)CCO:

{"bond": "C-C", "radicals_formed": "COC(=O)[C](C)CCO + [CH3]", "bond_dissociation_enthalpy_kj_per_mol": 334}
{"bond": "C-C", "radicals_formed": "COC(=O)[C](C)C + [CH2]CO", "bond_dissociation_enthalpy_kj_per_mol": 338}
{"bond": "C-O", "radicals_formed": "[CH3] + CC(C)(CCO)C([O])=O", "bond_dissociation_enthalpy_kj_per_mol": 365}
{"bond": "C-C", "radicals_formed": "[CH2]C(C)(C)C(=O)OC + [CH2]O", "bond_dissociation_enthalpy_kj_per_mol": 369}
{"bond": "C-C", "radicals_formed": "CO[C]=O + C[C](C)CCO", "bond_dissociation_enthalpy_kj_per_mol": 384}
{"bond": "C-H", "radicals_formed": "COC(=O)C(C)(C)C[CH]O + [H]", "bond_dissociation_enthalpy_kj_per_mol": 387}
{"bond": "C-O", "radicals_formed": "[CH2]CC(C)(C)C(=O)OC + [OH]", "bond_dissociation_enthalpy_kj_per_mol": 398}
{"bond": "C-H", "radicals_formed": "[CH2]OC(=O)C(C)(C)CCO + [H]", "bond_dissociation_enthalpy_kj_per_mol": 417}
{"bond": "C-H", "radicals_formed": "COC(=O)C(C)(C)[CH]CO + [H]", "bond_dissociation_enthalpy_kj_per_mol": 418}
{"bond": "C-O", "radicals_formed": "C[O] + CC(C)([C]=O)CCO", "bond_dissociation_enthalpy_kj_per_mol": 419}
{"bond": "C-H", "radicals_formed": "[CH2]C(C)(CCO)C(=O)OC + [H]", "bond_dissociation_enthalpy_kj_per_mol": 428}
{"bond": "O-H", "radicals_formed": "COC(=O)C(C)(C)CC[O] + [H]", "bond_dissociation_enthalpy_kj_per_mol": 445}

CN(C)CCc1cccc(Cl)c1:

{"bond": "C-C", "radicals_formed": "[CH2]N(C)C + [CH2]c1cccc(Cl)c1", "bond_dissociation_enthalpy_kj_per_mol": 289}
{"bond": "C-N", "radicals_formed": "[CH3] + C[N]CCc1cccc(Cl)c1", "bond_dissociation_enthalpy_kj_per_mol": 325}
{"bond": "C-N", "radicals_formed": "C[N]C + [CH2]Cc1cccc(Cl)c1", "bond_dissociation_enthalpy_kj_per_mol": 333}
{"bond": "C-H", "radicals_formed": "CN(C)C[CH]c1cccc(Cl)c1 + [H]", "bond_dissociation_enthalpy_kj_per_mol": 367}
{"bond": "C-H", "radicals_formed": "CN(C)[CH]Cc1cccc(Cl)c1 + [H]", "bond_dissociation_enthalpy_kj_per_mol": 384}
{"bond": "C-H", "radicals_formed": "[CH2]N(C)CCc1cccc(Cl)c1 + [H]", "bond_dissociation_enthalpy_kj_per_mol": 384}
{"bond": "C-Cl", "radicals_formed": "CN(C)CCc1c[c]ccc1 + [Cl]", "bond_dissociation_enthalpy_kj_per_mol": 406}
{"bond": "C-C", "radicals_formed": "[CH2]CN(C)C + Clc1c[c]ccc1", "bond_dissociation_enthalpy_kj_per_mol": 430}
{"bond": "C-H", "radicals_formed": "CN(C)CCc1c[c]cc(Cl)c1 + [H]", "bond_dissociation_enthalpy_kj_per_mol": 472}
{"bond": "C-H", "radicals_formed": "CN(C)CCc1[c]ccc(Cl)c1 + [H]", "bond_dissociation_enthalpy_kj_per_mol": 474}
{"bond": "C-H", "radicals_formed": "CN(C)CCc1[c]c(Cl)ccc1 + [H]", "bond_dissociation_enthalpy_kj_per_mol": 478}
{"bond": "C-H", "radicals_formed": "CN(C)CCc1cc[c]c(Cl)c1 + [H]", "bond_dissociation_enthalpy_kj_per_mol": 480}

CS(=O)CC(CO)c1ccc(C(F)(F)F)cc1:

{"bond": "C-S", "radicals_formed": "[CH3] + O=[S]CC(CO)c1ccc(C(F)(F)F)cc1", "bond_dissociation_enthalpy_kj_per_mol": 235}
{"bond": "C-S", "radicals_formed": "C[S]=O + [CH2]C(CO)c1ccc(C(F)(F)F)cc1", "bond_dissociation_enthalpy_kj_per_mol": 239}
{"bond": "C-C", "radicals_formed": "CS(=O)C[CH]c1ccc(C(F)(F)F)cc1 + [CH2]O", "bond_dissociation_enthalpy_kj_per_mol": 321}
{"bond": "C-C", "radicals_formed": "[CH2]S(C)=O + OC[CH]c1ccc(C(F)(F)F)cc1", "bond_dissociation_enthalpy_kj_per_mol": 342}
{"bond": "C-H", "radicals_formed": "CS(=O)C[C](CO)c1ccc(C(F)(F)F)cc1 + [H]", "bond_dissociation_enthalpy_kj_per_mol": 359}
{"bond": "C-H", "radicals_formed": "CS(=O)CC([CH]O)c1ccc(C(F)(F)F)cc1 + [H]", "bond_dissociation_enthalpy_kj_per_mol": 395}
{"bond": "C-O", "radicals_formed": "[CH2]C(CS(C)=O)c1ccc(C(F)(F)F)cc1 + [OH]", "bond_dissociation_enthalpy_kj_per_mol": 407}
{"bond": "C-C", "radicals_formed": "CS(=O)C[CH]CO + FC(F)(F)c1cc[c]cc1", "bond_dissociation_enthalpy_kj_per_mol": 415}
{"bond": "C-H", "radicals_formed": "CS(=O)[CH]C(CO)c1ccc(C(F)(F)F)cc1 + [H]", "bond_dissociation_enthalpy_kj_per_mol": 416}
{"bond": "C-H", "radicals_formed": "[CH2]S(=O)CC(CO)c1ccc(C(F)(F)F)cc1 + [H]", "bond_dissociation_enthalpy_kj_per_mol": 425}
{"bond": "O-H", "radicals_formed": "CS(=O)CC(C[O])c1ccc(C(F)(F)F)cc1 + [H]", "bond_dissociation_enthalpy_kj_per_mol": 453}
{"bond": "C-C", "radicals_formed": "CS(=O)CC(CO)c1cc[c]cc1 + F[C](F)F", "bond_dissociation_enthalpy_kj_per_mol": 464}
{"bond": "C-H", "radicals_formed": "CS(=O)CC(CO)c1[c]cc(C(F)(F)F)cc1 + [H]", "bond_dissociation_enthalpy_kj_per_mol": 472}
{"bond": "C-H", "radicals_formed": "CS(=O)CC(CO)c1c[c]c(C(F)(F)F)cc1 + [H]", "bond_dissociation_enthalpy_kj_per_mol": 477}
{"bond": "C-F", "radicals_formed": "CS(=O)CC(CO)c1ccc([C](F)F)cc1 + [F]", "bond_dissociation_enthalpy_kj_per_mol": 500}

Fc1ccc(-c2ccncc2)s1:

{"bond": "C-H", "radicals_formed": "Fc1ccc(-c2c[c]ncc2)s1 + [H]", "bond_dissociation_enthalpy_kj_per_mol": 450}
{"bond": "C-H", "radicals_formed": "Fc1ccc(-c2[c]cncc2)s1 + [H]", "bond_dissociation_enthalpy_kj_per_mol": 472}
{"bond": "C-H", "radicals_formed": "Fc1c[c]c(-c2ccncc2)s1 + [H]", "bond_dissociation_enthalpy_kj_per_mol": 481}
{"bond": "C-H", "radicals_formed": "Fc1[c]cc(-c2ccncc2)s1 + [H]", "bond_dissociation_enthalpy_kj_per_mol": 494}
{"bond": "C-C", "radicals_formed": "Fc1cc[c]s1 + [c]1ccncc1", "bond_dissociation_enthalpy_kj_per_mol": 514}
{"bond": "C-F", "radicals_formed": "[F] + [c]1ccc(-c2ccncc2)s1", "bond_dissociation_enthalpy_kj_per_mol": 518}

NC(=O)c1nc(F)n[nH]1:

{"bond": "C-N", "radicals_formed": "[NH2] + O=[C]c1nc(F)n[nH]1", "bond_dissociation_enthalpy_kj_per_mol": 449}
{"bond": "C-C", "radicals_formed": "N[C]=O + Fc1n[c][nH]n1", "bond_dissociation_enthalpy_kj_per_mol": 465}
{"bond": "N-H", "radicals_formed": "NC(=O)C1=NC(F)=N[N]1 + [H]", "bond_dissociation_enthalpy_kj_per_mol": 466}
{"bond": "N-H", "radicals_formed": "[NH]C(=O)c1nc(F)n[nH]1 + [H]", "bond_dissociation_enthalpy_kj_per_mol": 493}
{"bond": "C-F", "radicals_formed": "NC(=O)c1n[c]n[nH]1 + [F]", "bond_dissociation_enthalpy_kj_per_mol": 552}